Computed binding of pairs of molecules (gas phase, best geometry found, against the relaxed molecules far apart, ±0.4 kJ/mol)

{"pair": "dimethyl sulfide (CSC) with tetrahydrofuran (C1CCOC1)", "binding_energy_kj_per_mol": 18}
{"pair": "C=C(C)/C=C/Br with pyridine (c1ccncc1)", "binding_energy_kj_per_mol": 20}
{"pair": "aniline (Nc1ccccc1) with dimethyl disulfide (CSSC)", "binding_energy_kj_per_mol": 21}

22
CSC and C1CCOC1, binding energy 18 kJ/mol
C -1.685 -0.904 -2.326
S -2.366 0.540 -1.493
C -2.443 -0.141 0.171
H -0.730 -1.175 -1.879
H -1.541 -0.641 -3.371
H -2.377 -1.742 -2.263
H -2.766 0.655 0.838
H -3.160 -0.959 0.220
H -1.457 -0.492 0.469
C 1.827 0.454 1.722
C 1.189 1.438 0.744
C 1.288 0.662 -0.555
O 0.996 -0.688 -0.195
C 1.388 -0.903 1.164
H 1.509 0.598 2.751
H 2.912 0.545 1.686
H 0.140 1.607 0.990
H 1.699 2.399 0.707
H 0.564 0.967 -1.307
H 2.299 0.728 -0.971
H 0.526 -1.303 1.701
H 2.187 -1.644 1.198

24
C=C(C)/C=C/Br and c1ccncc1, binding energy 20 kJ/mol
C -1.421 -1.852 3.608
C -1.106 -1.537 2.343
C 0.314 -1.337 1.905
C -2.172 -1.382 1.355
C -1.941 -1.048 0.084
Br -3.349 -0.846 -1.155
H -0.657 -1.971 4.363
H -2.451 -1.993 3.908
H 0.580 -2.043 1.117
H 0.460 -0.337 1.494
H 0.995 -1.476 2.741
H -3.188 -1.546 1.693
H -0.969 -0.851 -0.348
C 1.853 2.602 -2.627
C 2.640 1.624 -2.032
C 2.010 0.541 -1.431
N 0.684 0.384 -1.392
C -0.060 1.332 -1.969
C 0.474 2.452 -2.595
H 2.305 3.460 -3.103
H 3.717 1.694 -2.029
H 2.594 -0.239 -0.958
H -1.133 1.185 -1.927
H -0.181 3.184 -3.044

24
Nc1ccccc1 and CSSC, binding energy 21 kJ/mol
N 1.050 -0.780 -1.462
C 1.137 0.505 -0.926
C 0.546 0.803 0.305
C 0.577 2.099 0.804
C 1.197 3.120 0.092
C 1.789 2.824 -1.131
C 1.759 1.533 -1.639
H 1.793 -1.016 -2.098
H 0.892 -1.506 -0.778
H 0.071 0.010 0.866
H 0.116 2.309 1.760
H 1.220 4.126 0.484
H 2.277 3.605 -1.698
H 2.216 1.315 -2.596
C -2.383 -1.272 -0.769
S -2.333 -2.970 -0.146
S -0.566 -3.043 0.855
C -0.981 -2.313 2.455
H -3.286 -1.208 -1.374
H -2.453 -0.560 0.049
H -1.510 -1.065 -1.383
H -0.065 -2.314 3.044
H -1.328 -1.290 2.335
H -1.739 -2.911 2.951